**Geometry and vibrations (computed, isolated molecules, Å, at the energy minimum)**

CC(C)(C)c1cc(Cl)cc2ncncc12, C12H13ClN2:

28
CC(C)(C)c1cc(Cl)cc2ncncc12
H -0.316 -1.770 4.581
C -0.139 -1.590 1.363
H 0.148 2.397 -1.041
C 0.079 1.841 -0.121
H -0.056 2.548 3.223
Cl 0.131 4.309 0.959
H 2.208 -0.609 -1.427
C -0.035 1.990 2.300
H -1.410 -1.838 -0.884
C -0.244 -1.303 3.608
H 0.199 0.068 -3.562
N -0.225 -2.149 2.550
H -2.089 -0.422 -1.671
C 0.063 -0.295 -1.454
C -1.232 -1.095 -1.656
C 0.171 0.659 -2.647
C 0.024 0.466 -0.126
H 1.325 -1.714 -2.482
N -0.186 0.003 3.575
H -1.192 -1.613 -2.615
C -0.068 -0.189 1.152
H -0.687 1.329 -2.712
H -0.125 -2.276 0.532
C -0.097 0.579 2.344
C 0.051 2.586 1.079
H 1.324 -1.963 -0.741
H 1.081 1.256 -2.610
C 1.300 -1.205 -1.518

Frequencies (harmonic, cm-1): 58, 94, 118, 165, 181, 202, 205, 226, 259, 282, 339, 351, 358, 368, 394, 402, 451, 492, 540, 546, 592, 606, 624, 695, 741, 811, 814, 895, 901, 909, 909, 946, 951, 953, 969, 1004, 1017, 1050, 1057, 1117, 1122, 1204, 1224, 1243, 1247, 1270, 1295, 1341, 1375, 1402, 1408, 1414, 1426, 1439, 1472, 1490, 1496, 1497, 1498, 1513, 1518, 1532, 1608, 1619, 1643, 3034, 3040, 3042, 3108, 3108, 3116, 3116, 3147, 3148, 3191, 3226, 3228, 3240
Zero-point energy: 595.9 kJ/mol
Entropy at 298.15 K (vibrations below 60 cm^-1 counted as 60): 473.5 J/(mol K)
Rotational constants (GHz): 0.607, 0.517, 0.298

CC(C)(C)c1cc(F)ncn1, C8H11FN2:

22
CC(C)(C)c1cc(F)ncn1
H -0.713 2.120 0.929
H -1.601 1.457 -1.936
H 0.049 1.908 -1.491
H -2.750 -0.468 -0.817
C -1.783 -0.851 -0.488
F 3.068 -0.276 2.628
N 1.099 -1.111 -0.759
H -0.244 0.406 -2.376
H -1.931 -1.402 0.441
C -0.810 0.314 -0.286
C 0.536 -0.254 0.116
H 2.725 -2.304 -1.138
H 0.775 0.745 2.034
H -1.521 0.758 1.724
H -1.403 -1.539 -1.240
N 2.981 -1.377 0.682
C 1.179 0.066 1.302
C -0.637 1.068 -1.608
C 2.407 -0.545 1.508
C 2.275 -1.618 -0.432
C -1.368 1.263 0.770
H -2.334 1.641 0.437

Frequencies (harmonic, cm-1): 44, 120, 198, 217, 233, 276, 291, 307, 322, 339, 379, 418, 491, 509, 549, 568, 704, 758, 800, 849, 884, 952, 955, 960, 968, 995, 1006, 1053, 1053, 1138, 1215, 1247, 1265, 1269, 1312, 1354, 1395, 1401, 1407, 1432, 1485, 1492, 1498, 1501, 1508, 1514, 1533, 1608, 1642, 3031, 3034, 3037, 3106, 3109, 3109, 3115, 3134, 3138, 3196, 3246
Zero-point energy: 476.5 kJ/mol
Entropy at 298.15 K (vibrations below 60 cm^-1 counted as 60): 410.8 J/(mol K)
Rotational constants (GHz): 2.106, 0.762, 0.637

CC(C)(C)c1cc(N)c2ncc(C(F)F)nc2c1, C13H15F2N3:

33
CC(C)(C)c1cc(N)c2ncc(C(F)F)nc2c1
C -1.351 -2.704 1.648
H -3.312 -0.467 -0.095
H 0.841 -2.526 -0.154
H -1.074 -3.331 -1.026
F 1.931 5.429 0.533
C -2.992 -1.079 0.747
N 0.251 2.658 -0.159
H -2.778 -3.414 -0.578
C 0.726 -1.450 -0.148
H 3.815 -0.543 -0.723
F 1.536 5.381 -1.608
C 1.829 -0.676 -0.433
N 2.773 1.510 -0.676
C 1.681 0.742 -0.429
C 1.139 4.864 -0.416
C -0.546 -0.889 0.137
C -1.703 -1.834 0.436
N 3.057 -1.204 -0.775
H -1.636 0.965 0.324
C -1.950 -2.733 -0.781
H -1.166 -2.085 2.526
H 3.443 3.445 -0.861
C 2.590 2.808 -0.669
H 0.105 5.144 -0.231
C 1.317 3.374 -0.415
H 3.266 -2.114 -0.404
C -0.694 0.479 0.124
H -2.205 -2.134 -1.656
H -2.878 -0.435 1.619
C 0.414 1.305 -0.158
H -0.464 -3.309 1.468
H -3.786 -1.795 0.960
H -2.178 -3.379 1.872

Frequencies (harmonic, cm-1): 21, 39, 76, 81, 116, 159, 190, 198, 224, 242, 263, 266, 300, 322, 331, 334, 344, 379, 390, 402, 426, 491, 498, 530, 551, 560, 596, 626, 632, 656, 671, 712, 757, 801, 828, 838, 877, 883, 937, 947, 955, 963, 964, 994, 1045, 1053, 1081, 1092, 1119, 1140, 1167, 1218, 1246, 1252, 1265, 1292, 1298, 1329, 1380, 1381, 1400, 1400, 1404, 1426, 1433, 1457, 1482, 1487, 1490, 1497, 1510, 1513, 1527, 1548, 1612, 1617, 1644, 1670, 3030, 3031, 3036, 3106, 3107, 3113, 3113, 3116, 3118, 3133, 3175, 3188, 3228, 3569, 3690
Zero-point energy: 697.4 kJ/mol
Entropy at 298.15 K (vibrations below 60 cm^-1 counted as 60): 536.1 J/(mol K)
Rotational constants (GHz): 0.833, 0.215, 0.184

CC(C)(C)c1cc(N)cnn1, C8H13N3:

24
CC(C)(C)c1cc(N)cnn1
N 1.952 -2.703 -1.589
C 0.868 -0.791 -0.563
H -0.858 1.999 2.505
H 1.733 1.397 0.986
C 0.838 -2.082 -1.063
H 1.211 2.015 -0.591
H -1.256 1.991 -1.210
H -1.695 0.468 2.186
C -1.496 1.888 -0.151
H 1.777 -3.487 -2.193
C -0.383 -2.758 -0.950
H 0.797 2.885 0.883
C -0.298 -0.277 -0.001
H -0.494 -3.772 -1.314
H 2.678 -2.096 -1.926
C 0.920 1.891 0.453
H 1.775 -0.206 -0.609
N -1.432 -0.985 0.072
H -2.445 1.364 -0.063
N -1.466 -2.225 -0.406
H 0.020 0.468 2.616
C -0.392 1.124 0.585
H -1.600 2.887 0.275
C -0.756 1.005 2.068

Frequencies (harmonic, cm-1): 40, 124, 196, 209, 235, 280, 289, 306, 328, 341, 344, 381, 385, 466, 478, 518, 550, 554, 658, 729, 778, 839, 887, 909, 951, 957, 966, 972, 1032, 1050, 1055, 1085, 1120, 1174, 1216, 1248, 1274, 1283, 1361, 1394, 1397, 1425, 1432, 1477, 1483, 1498, 1498, 1506, 1513, 1532, 1598, 1635, 1669, 3026, 3029, 3032, 3099, 3102, 3103, 3110, 3134, 3138, 3170, 3200, 3584, 3694
Zero-point energy: 538.6 kJ/mol
Entropy at 298.15 K (vibrations below 60 cm^-1 counted as 60): 420.1 J/(mol K)
Rotational constants (GHz): 2.053, 0.782, 0.646